Conformers, computed (isolated molecules, atoms numbered as in the SMILES, hydrogens last, machine-learned potential, ±0.4 kJ/mol)

CCNC(=O)CCC#N

conformer: shape, relative energy (kJ/mol)
1: C1-C2-N3-C4 -80°; C2-N3-C4-O5 -7°; N3-C4-C6-C7 -124°; C4-C6-C7-C8 67°, 0.00
2: C1-C2-N3-C4 82°; C2-N3-C4-O5 4°; N3-C4-C6-C7 -178°; C4-C6-C7-C8 -180°, 0.49
3: C1-C2-N3-C4 -81°; C2-N3-C4-O5 0°; N3-C4-C6-C7 -159°; C4-C6-C7-C8 -175°, 0.66
4: C1-C2-N3-C4 -162°; C2-N3-C4-O5 3°; N3-C4-C6-C7 -180°; C4-C6-C7-C8 -179°, 2.53

CC(=O)c1cc(Oc2ccccc2)c2ncccc2c1

1: C1-C2-C4-C5 -180°; C5-C6-O7-C8 -118°; C6-O7-C8-C9 -160°, 0.00
2: C1-C2-C4-C5 1°; C5-C6-O7-C8 119°; C6-O7-C8-C9 -23°, 0.40
3: C1-C2-C4-C5 0°; C5-C6-O7-C8 -115°; C6-O7-C8-C9 -162°, 0.48

CC[C@H]1C[C@H](F)C(=O)O1

1: C1-C2-C3-C4 -179°, 0.00
2: C1-C2-C3-C4 -59°, 3.24
3: C1-C2-C3-C4 -177°, 3.24
4: C1-C2-C3-C4 -55°, 4.44